**Computed vibrations of CC(=O)NS(=O)(=O)c1oc(Cl)c(C#C[Si](C)(C)CCN)c1NO, C12H18ClN3O5SSi (isolated molecules, harmonic)**

Frequencies (harmonic, cm-1): 14, 16, 34, 40, 50, 55, 63, 82, 101, 107, 122, 139, 148, 157, 161, 169, 179, 180, 187, 197, 214, 221, 246, 264, 272, 287, 311, 312, 334, 343, 369, 382, 399, 418, 424, 452, 465, 482, 511, 533, 549, 581, 611, 618, 633, 650, 683, 700, 703, 732, 740, 743, 768, 798, 808, 814, 856, 868, 890, 918, 948, 960, 1025, 1034, 1066, 1071, 1079, 1108, 1123, 1173, 1198, 1242, 1243, 1272, 1291, 1294, 1296, 1300, 1343, 1375, 1383, 1418, 1426, 1436, 1444, 1444, 1458, 1462, 1467, 1473, 1474, 1488, 1533, 1581, 1591, 1655, 1669, 1785, 2221, 2997, 3012, 3030, 3032, 3051, 3066, 3069, 3113, 3115, 3121, 3121, 3144, 3183, 3334, 3475, 3556, 3561, 3755
Zero-point energy: 806 kJ/mol
Entropy at 298.15 K (vibrations below 60 cm^-1 counted as 60): 742.3 J/(mol K)
Rotational constants (GHz): 0.324, 0.111, 0.096